Geometry, calculated (gas phase, Å, at the energy minimum)

**COC(=O)C[C@H](O)CCN, C6H13NO3**

Rotational constants (GHz): 3.354, 0.573, 0.517

23
C6H13NO3
H 0.7932 0.5024 1.0823
H -0.9052 1.2128 -1.2100
H 2.7720 -0.1021 -3.4645
C -0.2576 0.2751 1.2653
H -1.1262 -0.3170 -2.0208
O 1.0794 0.8862 -2.7785
H -2.2128 0.1326 3.2249
O 1.7919 -0.3922 -1.0807
H 2.4107 1.5048 -4.1555
C 2.4297 0.9072 -3.2518
H -0.3141 -1.4908 0.0618
N -1.7714 -0.7298 2.9304
H -2.3952 -0.9091 1.0893
H -0.8009 1.2232 1.3329
C -0.5492 0.1821 -1.2411
H 0.1244 -1.4486 2.4740
H 0.1707 0.0669 3.3641
C -0.3642 -0.4792 2.5817
O -2.2128 -0.6729 0.1664
H 3.0844 1.3544 -2.5084
C 0.8948 0.1748 -1.6541
C -0.8065 -0.5114 0.0820
H -1.8353 -1.3694 3.7102

**COC(=O)C[C@H](O)CF, C5H9FO3**

Rotational constants (GHz): 3.381, 0.805, 0.681

18
C5H9FO3
O -1.9102 -1.0232 -0.5309
H -3.1156 -0.8155 1.7168
C 0.8589 -0.0018 -0.5307
H 2.6151 0.3308 -2.4594
C -2.3929 -0.0293 1.5118
O 0.8243 -1.0466 -1.1413
H 3.7178 1.1988 -1.3541
H -0.7238 1.3485 -0.1780
O 1.8947 0.8379 -0.5783
C -0.2465 0.5168 0.3456
H 3.3624 -0.5342 -1.1061
H -0.7873 -1.3865 1.1699
H 0.1817 0.9132 1.2652
H -2.8897 0.8098 1.0256
H -1.2111 -1.3938 -1.0807
F -1.8681 0.4133 2.7172
C -1.2763 -0.5607 0.6428
C 2.9667 0.4224 -1.4354